**Enthalpies of isomers, calculated (gas phase, 298.15 K)**

**C14H24N2O3S2 (±0.3 kcal/mol)**

isomer,ΔH relative to the lowest isomer listed (kcal/mol)
CC(=O)N[C@@H]1CCN[C@@H]2C[C@@H]3CCS[C@@H](S(C)(=O)=O)[C@H]3[C@@H]21,0.0
CC(=O)N[C@@H]1CCN[C@@H]2C[C@H]3CCS[C@@H](S(C)(=O)=O)[C@@H]3[C@@H]21,2.5
CC(=O)N[C@@H]1CCN[C@H]2C[C@@H]3CCS[C@@H](S(C)(=O)=O)[C@H]3[C@@H]21,6.0
CC(=O)N[C@@H]1CCN[C@@H]2C[C@@H]3CCS[C@@H](S(C)(=O)=O)[C@H]3[C@H]21,7.7

**C10H10O3S (±0.6 kcal/mol)**

isomer,ΔH relative to the lowest isomer listed (kcal/mol)
CC(=O)O/C=C/C(=O)Cc1cccs1,0.0
CC(=O)/C=C/C(=O)OCc1cccs1,1.7
COC(=O)/C=C/C(=O)Cc1cccs1,4.0
CC(=O)O/C=C\[C@@H](C=O)c1cccs1,7.6
COC(=O)[C@@H](C=O)/C=C/c1cccs1,8.4
C=CO[C@@H](/C=C\C(=O)O)c1cccs1,15.4
O=C(/C=C/c1cccs1)OC[C@@H]1CO1,26.2
O=C(Cc1cccs1)C(=O)C[C@@H]1CO1,30.5

**C11H16BrNO (±0.6 kcal/mol)**

isomer,ΔH relative to the lowest isomer listed (kcal/mol)
Nc1ccc(CC[C@@H](Br)CCO)cc1,0.0
COCCC[C@@H](Br)c1ccc(N)cc1,11.0

**C17H28BN3O2S (±0.3 kcal/mol)**

isomer,ΔH relative to the lowest isomer listed (kcal/mol)
CN(c1c[nH]c2c1CCSCC2)[C@@H]1C[C@@H](B(O)O)N[C@@H]2CCC[C@@H]12,0.0
CN(c1c[nH]c2c1CCSCC2)[C@@H]1C[C@H](B(O)O)N[C@@H]2CCC[C@H]12,0.3
CN(c1c[nH]c2c1CCSCC2)[C@@H]1C[C@H](B(O)O)N[C@@H]2CCC[C@@H]12,0.7
CN(c1c[nH]c2c1CCSCC2)[C@@H]1C[C@@H](B(O)O)N[C@H]2CCC[C@H]21,2.8

**C10H16O2 (±0.2 kcal/mol)**

isomer,ΔH relative to the lowest isomer listed (kcal/mol)
C=CO[C@@H](/C=C/C=O)C(C)(C)C,0.0
C=CO[C@@H](/C=C\C=O)C(C)(C)C,2.5

**C15H16N2O4S (±0.9 kcal/mol)**

isomer,ΔH relative to the lowest isomer listed (kcal/mol)
CCOc1cnccc1NC(=O)c1cccc(S(C)(=O)=O)c1,0.0
C=C[C@@]1(Oc2ccc3conc3c2)C[C@@H](O)SC[C@H]1C(N)=O,41.4
CS(=O)(=O)c1ccc(OC[C@@]2(/C=N/O)CN2)c2ccccc12,66.3

**C14H14O (±0.2 kcal/mol)**

isomer,ΔH relative to the lowest isomer listed (kcal/mol)
C=C/C=C/C=C/C=C\Oc1ccccc1,0.0
C=C/C=C/C=C/C=C/Oc1ccccc1,0.4
C=C/C=C/C=C\C=C/Oc1ccccc1,1.4
C=C/C=C/C=C\C=C\Oc1ccccc1,1.6

**C10H12O (±0.2 kcal/mol)**

isomer,ΔH relative to the lowest isomer listed (kcal/mol)
CC#C/C=C/C=C/C=C/CO,0.0
CC#C/C=C/C=C/C=C\CO,1.6
CC#C/C=C/C=C\C=C\CO,1.8
CC#C/C=C/C=C\C=C/CO,3.3